**Calculated enthalpies of homolysis of CCc1ccc(S)cc1 (isolated molecules, 298.15 K, from a machine-learned potential, ±2 kJ/mol)**

| bond | radicals formed | enthalpy of homolysis (kJ/mol) |
| --- | --- | --- |
| C-H | CCc1c[c]c(S)cc1 + hydrogen atom ([H]) | 471.3 |
| C-H | CCc1[c]cc(S)cc1 + hydrogen atom ([H]) | 470.5 |
| C-C | ethyl radical ([CH2]C) + Sc1cc[c]cc1 | 430.0 |
| C-H | [CH2]Cc1ccc(S)cc1 + hydrogen atom ([H]) | 425.7 |
| C-S | CCc1cc[c]cc1 + sulfanyl radical ([SH]) | 367.4 |
| C-H | C[CH]c1ccc(S)cc1 + hydrogen atom ([H]) | 362.7 |
| S-H | CCc1ccc([S])cc1 + hydrogen atom ([H]) | 332.5 |
| C-C | methyl radical ([CH3]) + [CH2]c1ccc(S)cc1 | 320.8 |